Calculated geometry and vibrations (isolated molecules, Å, at the energy minimum)

**OC[C@@H](Cc1ccccc1)Cc1ccncc1, C15H17NO**

Frequencies (harmonic, cm-1): 26, 30, 43, 51, 60, 108, 130, 198, 226, 249, 263, 289, 351, 354, 386, 412, 426, 501, 511, 580, 602, 608, 629, 678, 712, 752, 764, 803, 823, 847, 861, 868, 879, 890, 930, 965, 976, 981, 989, 1004, 1005, 1009, 1019, 1050, 1053, 1088, 1091, 1107, 1126, 1139, 1171, 1175, 1185, 1198, 1235, 1238, 1249, 1260, 1280, 1284, 1286, 1333, 1354, 1363, 1372, 1384, 1395, 1446, 1455, 1485, 1490, 1499, 1527, 1532, 1533, 1610, 1632, 1648, 1654, 3017, 3028, 3038, 3043, 3064, 3094, 3101, 3164, 3167, 3169, 3172, 3184, 3184, 3194, 3194, 3206, 3857
Zero-point energy: 757.2 kJ/mol
Entropy at 298.15 K (vibrations below 60 cm^-1 counted as 60): 524.1 J/(mol K)
Rotational constants (GHz): 1.218, 0.206, 0.193

34
OC[C@@H](Cc1ccccc1)Cc1ccncc1 C15H17NO
C 3.244 0.255 0.089
H 5.139 -0.263 -0.771
N -4.939 -0.257 -1.468
C -0.200 0.249 0.323
C -2.662 0.668 -0.086
H -1.195 2.154 0.338
H -1.597 1.117 1.703
H 0.964 -0.450 -1.338
H 1.227 1.774 0.824
H 3.542 -3.045 2.064
C 1.003 0.752 1.133
C 4.469 -1.753 0.621
H -3.091 -0.965 1.256
H 0.717 0.786 2.186
O 0.372 1.524 -1.609
H 3.155 1.181 -0.464
C 2.226 -0.107 0.972
C 0.101 0.196 -1.163
H -0.757 -0.218 -1.699
C 3.460 -2.123 1.505
H -5.074 -1.709 -0.020
H -4.607 1.281 -2.788
H -2.591 2.153 -1.639
H 5.335 -2.385 0.489
H 1.571 -1.595 2.372
C 2.349 -1.305 1.677
C -4.501 -0.854 -0.356
C 4.358 -0.561 -0.086
C -3.386 -0.436 0.359
C -4.243 0.801 -1.889
C -1.423 1.128 0.625
C -3.115 1.294 -1.243
H 0.573 1.489 -2.546
H -0.424 -0.778 0.631

**OC[C@@H](Cc1ccccc1)OC(F)(F)F, C10H11F3O2**

Frequencies (harmonic, cm-1): 16, 36, 50, 54, 79, 122, 172, 229, 246, 274, 338, 364, 378, 412, 456, 466, 516, 565, 613, 629, 641, 643, 699, 714, 765, 828, 843, 865, 892, 935, 963, 984, 993, 1008, 1019, 1050, 1053, 1079, 1116, 1137, 1173, 1180, 1200, 1202, 1234, 1246, 1269, 1322, 1331, 1335, 1359, 1375, 1401, 1418, 1432, 1488, 1494, 1507, 1534, 1633, 1655, 3044, 3065, 3078, 3121, 3123, 3168, 3176, 3188, 3197, 3209, 3828
Zero-point energy: 527.7 kJ/mol
Entropy at 298.15 K (vibrations below 60 cm^-1 counted as 60): 495.7 J/(mol K)
Rotational constants (GHz): 1.245, 0.301, 0.265

26
OC[C@@H](Cc1ccccc1)OC(F)(F)F C10H11F3O2
C 1.485 2.265 -1.827
H -0.144 -0.758 1.519
C -0.181 2.120 0.388
H 1.622 -0.973 -0.187
O 0.651 -2.303 -1.352
H 1.284 -2.514 0.615
C 0.649 3.222 0.215
H 2.129 2.318 -2.693
H 0.039 -3.036 -1.252
H 0.658 0.357 -2.372
C 0.882 -1.762 -0.067
C 0.654 1.164 -1.651
C -1.635 -2.590 1.950
H -1.309 -0.588 -1.285
H -1.992 0.159 0.159
H 2.128 4.153 -1.032
C -0.378 -1.173 0.538
H -0.837 2.070 1.249
C -1.061 -0.127 -0.330
C 1.485 3.296 -0.894
F -2.206 -1.574 2.611
O -1.323 -2.272 0.693
F -0.565 -2.954 2.673
C -0.188 1.080 -0.541
F -2.484 -3.601 1.931
H 0.639 4.023 0.941

**OC[C@@H](Cc1ccco1)C(F)F, C8H10F2O2**

Frequencies (harmonic, cm-1): 34, 47, 69, 90, 113, 183, 232, 240, 300, 319, 345, 422, 514, 552, 611, 637, 664, 740, 751, 816, 859, 878, 899, 925, 955, 974, 1027, 1072, 1097, 1111, 1117, 1147, 1168, 1175, 1187, 1240, 1247, 1269, 1293, 1308, 1364, 1382, 1399, 1424, 1451, 1457, 1485, 1526, 1553, 1649, 3032, 3066, 3069, 3080, 3119, 3123, 3258, 3268, 3292, 3866
Zero-point energy: 457.5 kJ/mol
Entropy at 298.15 K (vibrations below 60 cm^-1 counted as 60): 451.2 J/(mol K)
Rotational constants (GHz): 1.790, 0.516, 0.456

22
OC[C@@H](Cc1ccco1)C(F)F C8H10F2O2
C -0.059 -1.740 -2.800
C -0.477 1.576 2.159
H 2.237 -0.950 2.016
H -1.042 -0.893 1.083
H 0.254 -2.512 -3.480
O -0.690 0.249 -2.009
C -0.671 -0.625 -0.961
H -0.017 1.821 0.119
F 0.367 2.574 2.541
H -0.289 0.106 -4.035
H 1.700 0.076 -0.022
F -1.711 2.138 2.029
H -0.181 -2.729 -0.773
H 2.058 1.239 1.273
H -2.024 0.365 0.332
C -0.030 0.998 0.837
C -0.287 -1.854 -1.389
C 1.379 0.447 0.954
C -0.316 -0.450 -3.116
O 1.348 -0.609 1.910
H -0.520 0.846 2.964
C -1.026 -0.071 0.369

**OC[C@@H](Cc1ccco1)c1ccc(Cl)cc1, C13H13ClO2**

Frequencies (harmonic, cm-1): 26, 32, 63, 82, 115, 135, 166, 184, 224, 277, 316, 325, 362, 392, 418, 458, 473, 522, 570, 608, 630, 644, 681, 729, 742, 760, 794, 824, 841, 842, 881, 886, 900, 932, 961, 966, 982, 1013, 1034, 1036, 1082, 1098, 1118, 1122, 1129, 1168, 1184, 1202, 1206, 1235, 1245, 1276, 1303, 1321, 1331, 1351, 1386, 1414, 1419, 1425, 1444, 1480, 1508, 1532, 1553, 1617, 1645, 1646, 3037, 3046, 3058, 3101, 3109, 3176, 3195, 3210, 3212, 3258, 3268, 3292, 3824
Zero-point energy: 610.4 kJ/mol
Entropy at 298.15 K (vibrations below 60 cm^-1 counted as 60): 502.6 J/(mol K)
Rotational constants (GHz): 0.869, 0.256, 0.218

29
OC[C@@H](Cc1ccco1)c1ccc(Cl)cc1 C13H13ClO2
Cl 3.034 0.094 -4.377
H -0.766 2.273 -2.322
H -1.482 -1.442 0.188
H -1.558 1.545 1.745
C -0.212 0.502 -1.249
H -0.249 -2.353 3.827
H -2.719 -0.610 1.793
H 0.620 -1.313 -0.435
C 0.686 -0.569 -1.217
H -2.629 -0.803 -0.984
H 2.174 0.520 1.688
C -0.078 1.439 -2.274
C 0.916 1.326 -3.239
C 0.185 -1.569 3.235
C -0.723 1.192 1.138
O -3.132 -0.450 0.941
H 1.010 2.056 -4.030
O -0.695 -0.735 2.611
H 2.349 -1.674 3.331
C -1.288 0.680 -0.207
C 0.045 0.192 1.922
H -0.076 2.046 0.943
C 1.792 0.253 -3.179
C 1.366 -0.049 2.112
H 2.376 -1.528 -2.144
C -2.125 -0.590 -0.043
H -1.964 1.462 -0.562
C 1.458 -1.197 2.965
C 1.685 -0.698 -2.174

**OC[C@@H](Cc1ccco1)c1ccco1, C11H12O3**

Frequencies (harmonic, cm-1): 28, 39, 46, 72, 101, 155, 188, 204, 290, 323, 345, 361, 459, 531, 609, 610, 636, 664, 708, 737, 749, 750, 816, 823, 875, 880, 898, 899, 904, 930, 946, 997, 1026, 1033, 1056, 1073, 1099, 1102, 1115, 1168, 1181, 1189, 1205, 1239, 1246, 1272, 1277, 1301, 1364, 1372, 1386, 1421, 1425, 1432, 1478, 1517, 1552, 1554, 1642, 1648, 3011, 3048, 3073, 3099, 3110, 3257, 3257, 3268, 3268, 3291, 3292, 3804
Zero-point energy: 554.6 kJ/mol
Entropy at 298.15 K (vibrations below 60 cm^-1 counted as 60): 471.7 J/(mol K)
Rotational constants (GHz): 1.021, 0.526, 0.412

26
OC[C@@H](Cc1ccco1)c1ccco1 C11H12O3
H 0.752 -0.856 1.458
C 1.208 -0.617 -1.239
C -1.548 2.473 0.877
O 2.462 -0.542 -0.706
H -0.644 -1.598 -1.157
C 0.247 -1.503 -0.537
H 2.689 1.544 -3.211
C 2.390 0.831 -2.464
C -0.780 0.375 0.751
C 1.109 0.205 -2.313
C -1.078 -1.952 1.551
O -1.377 -1.559 2.875
O -1.811 0.501 -0.135
H -1.687 3.504 1.148
H 0.679 -2.498 -0.421
H 0.170 1.738 2.146
H 0.230 0.348 -2.916
H -0.592 -2.924 1.627
C -2.259 1.784 -0.045
C -0.582 1.551 1.400
C 3.163 0.343 -1.468
H 4.183 0.507 -1.175
H -1.991 -2.072 0.959
C -0.146 -0.967 0.847
H -3.075 2.043 -0.694
H -1.711 -0.658 2.844

**OC[C@@H](Cc1cccs1)C(F)F, C8H10F2OS**

Frequencies (harmonic, cm-1): 35, 46, 77, 85, 149, 181, 207, 242, 268, 334, 360, 414, 470, 509, 540, 570, 594, 653, 702, 717, 759, 848, 861, 876, 903, 918, 1033, 1059, 1067, 1096, 1106, 1109, 1128, 1143, 1190, 1234, 1250, 1265, 1293, 1318, 1351, 1377, 1399, 1402, 1452, 1469, 1481, 1490, 1532, 1576, 3012, 3059, 3075, 3079, 3103, 3128, 3201, 3224, 3255, 3860
Zero-point energy: 449.4 kJ/mol
Entropy at 298.15 K (vibrations below 60 cm^-1 counted as 60): 456.4 J/(mol K)
Rotational constants (GHz): 1.188, 0.591, 0.454

22
OC[C@@H](Cc1cccs1)C(F)F C8H10F2OS
H -2.211 0.306 -2.669
C -1.431 -0.789 -1.261
H 1.021 2.238 3.207
C 0.758 2.044 2.179
C -0.032 -1.285 -0.935
S -0.246 2.268 -0.156
F 1.174 -2.550 0.643
C -0.058 -2.042 0.369
C 1.002 -0.148 -0.896
C -0.041 2.864 1.436
H 1.027 0.310 -1.882
H -0.511 3.785 1.737
C 1.208 0.916 1.440
F -0.909 -3.103 0.279
C 0.743 0.892 0.152
H 0.275 -1.994 -1.707
H -1.808 -0.171 -0.439
H 1.860 0.150 1.835
O -1.339 -0.028 -2.456
H -0.366 -1.439 1.222
H 1.984 -0.583 -0.710
H -2.100 -1.641 -1.389